Conformers, computed (isolated molecules, atoms numbered as in the SMILES, hydrogens last, from a machine-learned potential, ±0.004 eV)

N=C(CF)CC(=O)O

| conformer | shape | energy above the lowest (eV) |
| --- | --- | --- |
| 1 | N1-C2-C3-F4 -3°; N1-C2-C5-C6 -21°; C2-C5-C6-O7 -161°; C5-C6-O8-H14 -7°; hydrogen bond O8-H···N1 1.74 Å | 0.000 |
| 2 | N1-C2-C3-F4 -3°; N1-C2-C5-C6 -114°; C2-C5-C6-O7 -11°; C5-C6-O8-H14 179° | 0.040 |
| 3 | N1-C2-C3-F4 147°; N1-C2-C5-C6 117°; C2-C5-C6-O7 -1°; C5-C6-O8-H14 180° | 0.096 |
| 4 | N1-C2-C3-F4 -150°; N1-C2-C5-C6 -119°; C2-C5-C6-O7 6°; C5-C6-O8-H14 -179° | 0.102 |
| 5 | N1-C2-C3-F4 -146°; N1-C2-C5-C6 -2°; C2-C5-C6-O7 4°; C5-C6-O8-H14 -179°; hydrogen bond N1-H···O7 2.04 Å | 0.108 |

14
N=C(CF)CC(=O)O conformer 1, 0.000 eV
N -1.190 -0.246 -0.953
C -0.232 0.343 -0.365
C 0.030 1.819 -0.484
F -0.869 2.399 -1.348
C 0.748 -0.406 0.492
C 0.340 -1.764 1.063
O 0.939 -2.224 1.996
O -0.652 -2.410 0.462
H -1.747 0.401 -1.505
H -0.072 2.294 0.493
H 1.038 1.996 -0.859
H 1.647 -0.586 -0.105
H 1.068 0.206 1.334
H -1.049 -1.822 -0.222

14
N=C(CF)CC(=O)O conformer 2, 0.040 eV
N 1.480 0.921 -1.205
C 0.395 0.628 -0.616
C -0.960 0.636 -1.273
F -0.854 1.061 -2.581
C 0.434 0.274 0.845
C 0.065 -1.159 1.125
O -0.418 -1.934 0.342
O 0.333 -1.484 2.402
H 1.289 1.149 -2.181
H -1.384 -0.366 -1.264
H -1.628 1.319 -0.747
H 1.436 0.460 1.223
H -0.254 0.901 1.419
H 0.067 -2.406 2.512

14
N=C(CF)CC(=O)O conformer 3, 0.096 eV
N 1.389 -0.802 1.473
C 0.828 -0.407 0.402
C 1.508 0.458 -0.629
F 1.047 0.139 -1.898
C -0.600 -0.789 0.144
C -1.508 0.409 0.072
O -1.175 1.555 0.221
O -2.778 0.043 -0.179
H 2.361 -0.492 1.507
H 1.272 1.504 -0.444
H 2.585 0.299 -0.609
H -0.690 -1.329 -0.799
H -0.942 -1.444 0.942
H -3.296 0.857 -0.204

14
N=C(CF)CC(=O)O conformer 4, 0.102 eV
N -1.315 -1.763 0.443
C -0.531 -0.917 -0.089
C -0.789 -0.542 -1.523
F 0.409 -0.216 -2.148
C 0.634 -0.248 0.591
C 0.494 1.252 0.637
O -0.470 1.878 0.286
O 1.597 1.825 1.149
H -1.084 -1.908 1.424
H -1.243 -1.379 -2.046
H -1.433 0.333 -1.565
H 0.738 -0.612 1.614
H 1.561 -0.478 0.067
H 1.433 2.776 1.159

N=C(CF)CC1CC1

| conformer | shape | energy above the lowest (eV) |
| --- | --- | --- |
| 1 | N1-C2-C3-F4 1°; N1-C2-C5-C6 -107°; C2-C5-C6-C7 -90° | 0.000 |
| 2 | N1-C2-C3-F4 -140°; N1-C2-C5-C6 -109°; C2-C5-C6-C7 -85° | 0.029 |
| 3 | N1-C2-C3-F4 -145°; N1-C2-C5-C6 -122°; C2-C5-C6-C7 147° | 0.047 |
| 4 | N1-C2-C3-F4 148°; N1-C2-C5-C6 119°; C2-C5-C6-C7 -77° | 0.080 |
| 5 | N1-C2-C3-F4 150°; N1-C2-C5-C6 -96°; C2-C5-C6-C7 153° | 0.081 |

18
N=C(CF)CC1CC1 conformer 1, 0.000 eV
N -2.173 1.587 0.010
C -0.953 1.236 0.047
C 0.044 1.771 1.042
F -0.553 2.673 1.899
C -0.427 0.215 -0.924
C -0.154 -1.116 -0.265
C 1.197 -1.400 0.332
C 0.771 -2.087 -0.937
H -2.359 2.268 0.747
H 0.855 2.283 0.521
H 0.463 0.959 1.636
H -1.171 0.105 -1.712
H 0.499 0.578 -1.381
H -1.003 -1.546 0.249
H 1.952 -0.631 0.248
H 1.247 -1.988 1.235
H 1.237 -1.769 -1.858
H 0.529 -3.137 -0.888

18
N=C(CF)CC1CC1 conformer 2, 0.029 eV
N 0.122 1.555 2.280
C 0.196 1.189 1.063
C 1.496 1.463 0.355
F 1.255 1.878 -0.950
C -0.864 0.448 0.292
C -0.466 -0.984 0.023
C 0.379 -1.311 -1.176
C -1.073 -1.701 -1.148
H -0.775 1.278 2.678
H 2.040 2.245 0.876
H 2.097 0.555 0.302
H -1.030 0.953 -0.662
H -1.797 0.484 0.857
H -0.291 -1.580 0.909
H 1.113 -2.097 -1.080
H 0.667 -0.490 -1.816
H -1.753 -1.139 -1.771
H -1.316 -2.746 -1.034

18
N=C(CF)CC1CC1 conformer 3, 0.047 eV
N -1.109 2.299 0.145
C -0.960 1.142 -0.363
C -0.804 1.080 -1.858
F -1.405 -0.068 -2.360
C -0.867 -0.160 0.387
C 0.418 -0.898 0.095
C 1.047 -1.722 1.178
C 1.686 -0.429 0.748
H -1.147 2.239 1.162
H -1.267 1.949 -2.316
H 0.254 1.038 -2.122
H -1.718 -0.787 0.116
H -0.936 0.053 1.456
H 0.505 -1.284 -0.911
H 1.533 -2.644 0.899
H 0.553 -1.741 2.139
H 1.612 0.413 1.421
H 2.604 -0.480 0.184

18
N=C(CF)CC1CC1 conformer 4, 0.080 eV
N -1.701 -1.752 -0.247
C -0.585 -1.230 -0.569
C 0.702 -2.017 -0.607
F 1.551 -1.531 -1.588
C -0.489 0.242 -0.846
C 0.456 0.930 0.111
C -0.017 1.206 1.510
C 0.164 2.339 0.535
H -1.599 -2.756 -0.091
H 0.505 -3.067 -0.819
H 1.219 -1.927 0.349
H -1.493 0.655 -0.751
H -0.149 0.395 -1.872
H 1.501 0.677 -0.008
H 0.690 1.118 2.320
H -1.028 0.908 1.750
H 0.999 3.005 0.687
H -0.724 2.805 0.136

N=C(CF)COC(F)(F)F

| conformer | shape | energy above the lowest (eV) |
| --- | --- | --- |
| 1 | N1-C2-C3-F4 -4°; N1-C2-C5-O6 -147°; C2-C5-O6-C7 -174°; C5-O6-C7-F8 61° | 0.000 |
| 2 | N1-C2-C3-F4 -152°; N1-C2-C5-O6 -3°; C2-C5-O6-C7 178°; C5-O6-C7-F8 -60° | 0.012 |
| 3 | N1-C2-C3-F4 4°; N1-C2-C5-O6 151°; C2-C5-O6-C7 -88°; C5-O6-C7-F8 58° | 0.015 |
| 4 | N1-C2-C3-F4 -150°; N1-C2-C5-O6 -4°; C2-C5-O6-C7 114°; C5-O6-C7-F8 -58° | 0.036 |
| 5 | N1-C2-C3-F4 -149°; N1-C2-C5-O6 -2°; C2-C5-O6-C7 -105°; C5-O6-C7-F8 176° | 0.037 |

15
N=C(CF)COC(F)(F)F conformer 1, 0.000 eV
N -1.204 0.233 -2.129
C -0.521 0.435 -1.082
C -0.170 1.789 -0.523
F -0.635 2.774 -1.367
C 0.039 -0.754 -0.355
O 0.043 -0.442 1.049
C 0.629 -1.362 1.828
F 1.920 -1.536 1.526
F 0.545 -0.957 3.080
F 0.047 -2.559 1.727
H -1.466 1.124 -2.549
H 0.911 1.895 -0.425
H -0.625 1.926 0.457
H -0.576 -1.627 -0.554
H 1.063 -0.939 -0.683

15
N=C(CF)COC(F)(F)F conformer 2, 0.012 eV
N -0.276 -1.240 1.688
C 0.372 -0.321 1.105
C 1.585 0.246 1.788
F 1.784 1.560 1.392
C 0.076 0.254 -0.254
O -1.021 -0.475 -0.802
C -1.432 -0.060 -2.009
F -1.835 1.214 -1.999
F -2.445 -0.817 -2.382
F -0.470 -0.152 -2.932
H -1.036 -1.571 1.095
H 1.452 0.214 2.866
H 2.473 -0.321 1.508
H -0.177 1.309 -0.164
H 0.951 0.161 -0.899

15
N=C(CF)COC(F)(F)F conformer 3, 0.015 eV
N 1.250 0.608 1.736
C 0.891 0.295 0.563
C 1.110 1.138 -0.666
F 1.838 2.260 -0.336
C 0.263 -1.057 0.349
O -0.664 -1.066 -0.751
C -1.924 -0.730 -0.438
F -2.003 0.485 0.120
F -2.637 -0.727 -1.547
F -2.481 -1.584 0.423
H 1.720 1.512 1.726
H 1.659 0.576 -1.422
H 0.159 1.457 -1.088
H 1.029 -1.774 0.063
H -0.210 -1.393 1.268

15
N=C(CF)COC(F)(F)F conformer 4, 0.036 eV
N -0.107 0.129 -1.911
C -0.110 0.722 -0.793
C 0.116 2.208 -0.766
F 0.729 2.573 0.426
C -0.374 0.088 0.552
O -0.722 -1.288 0.392
C 0.167 -2.163 0.888
F 1.380 -2.016 0.345
F -0.265 -3.380 0.630
F 0.321 -2.037 2.209
H -0.332 -0.858 -1.787
H 0.750 2.500 -1.598
H -0.836 2.737 -0.821
H 0.496 0.203 1.194
H -1.213 0.582 1.040

N=C(CF)c1ccc([N+](=O)[O-])cc1

| conformer | shape | energy above the lowest (eV) |
| --- | --- | --- |
| 1 | N1-C2-C3-F4 0°; N1-C2-C5-C6 -180°; C7-C8-N9-O10 180° | 0.000 |
| 2 | N1-C2-C3-F4 -122°; N1-C2-C5-C6 1°; C7-C8-N9-O10 -1° | 0.109 |
| 3 | N1-C2-C3-F4 -140°; N1-C2-C5-C6 32°; C7-C8-N9-O10 -179° | 0.119 |